# Computed isomers (gas phase, 298.15 K, ±0.9 kJ/mol)

## C8H17NO

| isomer | relative enthalpy (kJ/mol) |
| --- | --- |
| COCC/N=C\C(C)(C)C | 32 |
| COCC/N=C/C(C)(C)C | 0 |

## C6H10BNO3

| isomer | relative enthalpy (kJ/mol) |
| --- | --- |
| N#CCCC[C@H]1O[C@H]1B(O)O | 1 |
| N#CCCC[C@H]1O[C@@H]1B(O)O | 0 |